Computed bond lengths and angles (isolated molecules, atoms numbered as in the SMILES, hydrogens last):

N[C@H]1C=C[C@@H](Oc2ccccc2)C=C1

| bond | length (Å) |
| --- | --- |
| N1-C2 | 1.468 |
| C2-C3 | 1.502 |
| C3=C4 | 1.332 |
| C4-C5 | 1.494 |
| C5-O6 | 1.434 |
| O6-C7 | 1.363 |
| C7:C8 | 1.397 |
| C8:C9 | 1.384 |
| C9:C10 | 1.394 |
| C10:C11 | 1.386 |
| C11:C12 | 1.395 |
| C5-C13 | 1.498 |
| C13=C14 | 1.332 |
| C14-C2 | 1.498 |
| C12:C7 | 1.393 |

| angle | value (degrees) |
| --- | --- |
| N1-C2-C3 | 113.5 |
| N1-C2-C14 | 108.3 |
| C3-C2-C14 | 111.9 |
| C2-C3-C4 | 124.1 |
| C3-C4-C5 | 123.2 |
| C4-C5-O6 | 106.2 |
| C4-C5-C13 | 112.7 |
| O6-C5-C13 | 110.9 |
| C5-O6-C7 | 118.5 |
| O6-C7-C8 | 115.1 |
| O6-C7-C12 | 125.1 |
| C8-C7-C12 | 119.8 |
| C7-C8-C9 | 120.1 |
| C8-C9-C10 | 120.5 |

N[C@H]1C=C[C@H](S)C=C1

| bond | length (Å) |
| --- | --- |
| N1-C2 | 1.470 |
| C2-C3 | 1.501 |
| C3=C4 | 1.334 |
| C4-C5 | 1.492 |
| C5-S6 | 1.835 |
| C5-C7 | 1.493 |
| C7=C8 | 1.334 |
| C8-C2 | 1.497 |

| angle | value (degrees) |
| --- | --- |
| N1-C2-C3 | 113.5 |
| N1-C2-C8 | 108.4 |
| C3-C2-C8 | 112.0 |
| C2-C3-C4 | 124.2 |
| C3-C4-C5 | 123.0 |
| C4-C5-S6 | 110.8 |
| C4-C5-C7 | 113.3 |
| S6-C5-C7 | 110.9 |
| C5-C7-C8 | 123.3 |
| C7-C8-C2 | 124.0 |

N[C@H]1C=C[C@H]([SiH3])C=C1

| bond | length (Å) |
| --- | --- |
| N1-C2 | 1.470 |
| C2-C3 | 1.501 |
| C3=C4 | 1.335 |
| C4-C5 | 1.495 |
| C5-Si6 | 1.890 |
| C5-C7 | 1.495 |
| C7=C8 | 1.335 |
| C8-C2 | 1.505 |

| angle | value (degrees) |
| --- | --- |
| N1-C2-C3 | 108.3 |
| N1-C2-C8 | 113.3 |
| C3-C2-C8 | 111.5 |
| C2-C3-C4 | 124.0 |
| C3-C4-C5 | 123.4 |
| C4-C5-Si6 | 109.1 |
| C4-C5-C7 | 112.2 |
| Si6-C5-C7 | 108.9 |
| C5-C7-C8 | 123.1 |
| C7-C8-C2 | 124.2 |

N[C@H]1C=C[C@@H](c2ccc(C(F)(F)F)cc2)C=C1

| bond | length (Å) |
| --- | --- |
| N1-C2 | 1.471 |
| C2-C3 | 1.502 |
| C3=C4 | 1.333 |
| C4-C5 | 1.502 |
| C5-C6 | 1.519 |
| C6:C7 | 1.395 |
| C7:C8 | 1.386 |
| C8:C9 | 1.392 |
| C9-C10 | 1.499 |
| C10-F11 | 1.338 |
| C10-F12 | 1.338 |
| C10-F13 | 1.342 |
| C9:C14 | 1.388 |
| C14:C15 | 1.391 |
| C5-C16 | 1.502 |
| C16=C17 | 1.333 |
| C17-C2 | 1.498 |
| C15:C6 | 1.392 |

| angle | value (degrees) |
| --- | --- |
| N1-C2-C3 | 113.5 |
| N1-C2-C17 | 108.4 |
| C3-C2-C17 | 111.9 |
| C2-C3-C4 | 124.3 |
| C3-C4-C5 | 123.7 |
| C4-C5-C6 | 110.3 |
| C4-C5-C16 | 112.0 |
| C6-C5-C16 | 110.8 |
| C5-C6-C7 | 119.9 |
| C5-C6-C15 | 121.2 |
| C7-C6-C15 | 118.9 |
| C6-C7-C8 | 120.8 |
| C7-C8-C9 | 119.6 |
| C8-C9-C10 | 119.8 |

N[C@H]1C=C[C@@H](c2ccc(F)cc2)C=C1

| bond | length (Å) |
| --- | --- |
| N1-C2 | 1.471 |
| C2-C3 | 1.502 |
| C3=C4 | 1.333 |
| C4-C5 | 1.502 |
| C5-C6 | 1.519 |
| C6:C7 | 1.395 |
| C7:C8 | 1.388 |
| C8:C9 | 1.385 |
| C9-F10 | 1.344 |
| C9:C11 | 1.381 |
| C11:C12 | 1.393 |
| C5-C13 | 1.502 |
| C13=C14 | 1.333 |
| C14-C2 | 1.498 |
| C12:C6 | 1.391 |

| angle | value (degrees) |
| --- | --- |
| N1-C2-C3 | 113.5 |
| N1-C2-C14 | 108.4 |
| C3-C2-C14 | 111.9 |
| C2-C3-C4 | 124.2 |
| C3-C4-C5 | 123.8 |
| C4-C5-C6 | 110.5 |
| C4-C5-C13 | 111.9 |
| C6-C5-C13 | 110.9 |
| C5-C6-C7 | 120.0 |
| C5-C6-C12 | 121.3 |
| C7-C6-C12 | 118.7 |
| C6-C7-C8 | 121.1 |
| C7-C8-C9 | 118.4 |
| C8-C9-F10 | 118.8 |

N[C@H]1C=C[C@H](c2ccc(F)cc2)C=C1

| bond | length (Å) |
| --- | --- |
| N1-C2 | 1.470 |
| C2-C3 | 1.498 |
| C3=C4 | 1.333 |
| C4-C5 | 1.502 |
| C5-C6 | 1.519 |
| C6:C7 | 1.391 |
| C7:C8 | 1.393 |
| C8:C9 | 1.380 |
| C9-F10 | 1.344 |
| C9:C11 | 1.385 |
| C11:C12 | 1.388 |
| C5-C13 | 1.501 |
| C13=C14 | 1.333 |
| C14-C2 | 1.502 |
| C12:C6 | 1.396 |

| angle | value (degrees) |
| --- | --- |
| N1-C2-C3 | 108.4 |
| N1-C2-C14 | 113.5 |
| C3-C2-C14 | 111.9 |
| C2-C3-C4 | 124.0 |
| C3-C4-C5 | 124.1 |
| C4-C5-C6 | 110.9 |
| C4-C5-C13 | 111.9 |
| C6-C5-C13 | 110.8 |
| C5-C6-C7 | 121.1 |
| C5-C6-C12 | 120.1 |
| C7-C6-C12 | 118.8 |
| C6-C7-C8 | 121.1 |
| C7-C8-C9 | 118.3 |
| C8-C9-F10 | 119.0 |